Computed conformers of CC(=O)OCCCO[N+](=O)[O-] (gas phase, atoms numbered as in the SMILES, hydrogens last, machine-learned potential, ±0.004 eV)

| conformer | shape | relative energy (eV) |
| --- | --- | --- |
| 1 | C1-C2-O4-C5 -179°; C2-O4-C5-C6 -81°; O4-C5-C6-C7 -57°; C5-C6-C7-O8 -64°; C6-C7-O8-N9 178° | 0.000 |
| 2 | C1-C2-O4-C5 179°; C2-O4-C5-C6 178°; O4-C5-C6-C7 60°; C5-C6-C7-O8 64°; C6-C7-O8-N9 -178° | 0.013 |
| 3 | C1-C2-O4-C5 -179°; C2-O4-C5-C6 -179°; O4-C5-C6-C7 -61°; C5-C6-C7-O8 -59°; C6-C7-O8-N9 -79° | 0.016 |
| 4 | C1-C2-O4-C5 -180°; C2-O4-C5-C6 81°; O4-C5-C6-C7 -177°; C5-C6-C7-O8 -63°; C6-C7-O8-N9 -180° | 0.026 |
| 5 | C1-C2-O4-C5 -180°; C2-O4-C5-C6 -180°; O4-C5-C6-C7 63°; C5-C6-C7-O8 177°; C6-C7-O8-N9 180° | 0.031 |